Isomers (calculated, isolated molecules, 298.15 K, from a machine-learned potential, ±0.5 kcal/mol):

C6H7NS

| isomer | ΔH relative to the lowest isomer listed (kcal/mol) |
| --- | --- |
| C=C[C@]1(C)S[C@H]1C#N | 27.2 |
| C=Cc1nscc1C | 9.0 |
| c1scc2c1CCN2 | 7.4 |
| c1cc2c([nH]1)CCS2 | 5.6 |
| c1nsc2c1CCC2 | 2.4 |
| c1snc2c1CCC2 | 0.0 |

C16H18

| isomer | ΔH relative to the lowest isomer listed (kcal/mol) |
| --- | --- |
| C(#C[C@H]1CC[C@@H]2CCC[C@@H]21)c1ccccc1 | 40.1 |
| CC(C)(C)c1ccccc1-c1ccccc1 | 7.8 |
| CC(C)c1ccccc1Cc1ccccc1 | 4.1 |
| c1ccc2cc(CC3CCCC3)ccc2c1 | 0.0 |